Isomers of C15H20F3NO3 (calculated, isolated molecules, 298.15 K, machine-learned potential, ±1.3 kJ/mol):

isomer,ΔH relative to the lowest isomer listed (kJ/mol)
CN(C)[C@@H]1C[C@H](OCOC(F)(F)F)[C@H](Oc2ccccc2)C1,8
CN(C)[C@H]1C[C@H](OCOC(F)(F)F)[C@H](Oc2ccccc2)C1,7
CN(C)[C@@H]1C[C@@H](OCOC(F)(F)F)[C@H](Oc2ccccc2)C1,3
CN(C)[C@@H]1C[C@H](OCOC(F)(F)F)[C@@H](Oc2ccccc2)C1,0